# Interaction energies (calculated, isolated molecules, molecules kept rigid in the shapes that they have in contact, zero with the same shapes far apart, from a machine-learned potential, ±0.1 kcal/mol)

## N#C[C@@H](O)CO and formamide (NC=O), H···O

distance (Å)	interaction energy (kcal/mol)
1.39	-6.8
1.59	-14.0
1.79	-15.5
1.99	-14.7
2.19	-12.9
2.49	-10.1
2.79	-7.7
3.29	-5.0
3.79	-3.3
4.79	-1.6
5.79	-0.8
7.79	-0.3

## COC(=N)CO and chlorobenzene (Clc1ccccc1), C···C

distance (Å)	interaction energy (kcal/mol)
3.08	-2.8
3.28	-5.1
3.48	-5.7
3.68	-5.4
3.88	-4.8
4.18	-3.7
4.48	-2.8
4.98	-1.7
5.48	-1.1
6.48	-0.5
7.48	-0.2
9.48	-0.1

## fluoroform (FC(F)F) and hydrazine (NN), C···N

distance (Å)	interaction energy (kcal/mol)
2.88	-1.9
3.08	-4.4
3.28	-4.9
3.48	-4.6
3.68	-4.1
3.98	-3.1
4.28	-2.4
4.78	-1.5
5.28	-1.0
6.28	-0.5
7.28	-0.3
9.28	-0.1